Relaxed molecules: calculated positions (nm); atoms in the order of the SMILES, hydrogens last

## C#CCC[C@@H](N)CN

Triple bond: C1#C2

C1: at (-0.3071, -0.0390, -0.1564)
C2: at (-0.2602, -0.0147, -0.0480)
C3: at (-0.1997, 0.0123, 0.0823)
C4: at (-0.0592, -0.0473, 0.0938)
C5: at (0.0412, 0.0201, 0.0016)
N6: at (0.0583, 0.1594, 0.0417)
C7: at (0.1720, -0.0581, -0.0034)
N8: at (0.2648, 0.0060, -0.0965)
H9: at (-0.3495, -0.0594, -0.2514)
H10: at (-0.2640, -0.0286, 0.1603)
H11: at (-0.1940, 0.1201, 0.0973)
H12: at (-0.0632, -0.1541, 0.0719)
H13: at (-0.0247, -0.0367, 0.1971)
H14: at (-0.0009, 0.0211, -0.0996)
H15: at (0.1307, 0.2004, -0.0161)
H16: at (0.0943, 0.1620, 0.1366)
H17: at (0.1507, -0.1627, -0.0283)
H18: at (0.2176, -0.0567, 0.0959)
H19: at (0.2354, -0.0113, -0.1919)
H20: at (0.3575, -0.0330, -0.0875)

## COc1ccc(-c2ncccc2C(=O)O)cc1

Double bond: C13=O14
Aromatic bonds: C3:C4, C3:C17, C4:C5, C5:C6, C6:C16, C7:N8, C7:C12, N8:C9, C9:C10, C10:C11, C11:C12, C16:C17

C1: at (-0.4436, -0.2186, 0.0005)
O2: at (-0.3602, -0.1599, 0.0986)
C3: at (-0.2458, -0.1013, 0.0550)
C4: at (-0.2061, -0.0957, -0.0784)
C5: at (-0.0867, -0.0326, -0.1118)
C6: at (-0.0048, 0.0229, -0.0142)
C7: at (0.1205, 0.0909, -0.0529)
N8: at (0.1139, 0.1651, -0.1645)
C9: at (0.2198, 0.2377, -0.1997)
C10: at (0.3368, 0.2447, -0.1250)
C11: at (0.3457, 0.1661, -0.0115)
C12: at (0.2383, 0.0846, 0.0235)
C13: at (0.2608, -0.0068, 0.1388)
O14: at (0.3209, 0.0245, 0.2385)
O15: at (0.2137, -0.1309, 0.1180)
C16: at (-0.0467, 0.0176, 0.1191)
C17: at (-0.1658, -0.0433, 0.1537)
H18: at (-0.5285, -0.2595, 0.0542)
H19: at (-0.4783, -0.1443, -0.0713)
H20: at (-0.3918, -0.2987, -0.0523)
H21: at (-0.2665, -0.1392, -0.1565)
H22: at (-0.0563, -0.0265, -0.2153)
H23: at (0.2098, 0.2940, -0.2915)
H24: at (0.4182, 0.3084, -0.1561)
H25: at (0.4347, 0.1644, 0.0497)
H26: at (0.2343, -0.1811, 0.1979)
H27: at (0.0131, 0.0637, 0.1967)
H28: at (-0.1994, -0.0467, 0.2563)

## CN(C)C[C@@H](C=O)c1ccc(F)cc1

Double bond: C6=O7
Aromatic bonds: C8:C9, C8:C14, C9:C10, C10:C11, C11:C13, C13:C14

C1: at (-0.0049, -0.2105, -0.2338)
N2: at (0.0052, -0.0654, -0.2322)
C3: at (-0.0689, -0.0086, -0.3434)
C4: at (-0.0421, -0.0088, -0.1071)
C5: at (0.0451, -0.0516, 0.0110)
C6: at (0.1907, -0.0356, -0.0276)
O7: at (0.2718, -0.1245, -0.0210)
C8: at (0.0150, 0.0284, 0.1355)
C9: at (-0.0190, -0.0368, 0.2540)
C10: at (-0.0463, 0.0343, 0.3703)
C11: at (-0.0379, 0.1721, 0.3665)
F12: at (-0.0640, 0.2418, 0.4784)
C13: at (-0.0033, 0.2407, 0.2517)
C14: at (0.0230, 0.1679, 0.1362)
H15: at (0.0613, -0.2541, -0.1594)
H16: at (-0.1077, -0.2450, -0.2147)
H17: at (0.0260, -0.2471, -0.3314)
H18: at (-0.1764, -0.0316, -0.3380)
H19: at (-0.0301, -0.0480, -0.4371)
H20: at (-0.0569, 0.0996, -0.3440)
H21: at (-0.1469, -0.0357, -0.0859)
H22: at (-0.0383, 0.0998, -0.1170)
H23: at (0.0299, -0.1572, 0.0333)
H24: at (0.2198, 0.0656, -0.0613)
H25: at (-0.0245, -0.1448, 0.2553)
H26: at (-0.0731, -0.0155, 0.4622)
H27: at (0.0028, 0.3485, 0.2533)
H28: at (0.0499, 0.2214, 0.0462)

## CN(C)/C(O)=C\C(=O)Cc1ccccc1

Double bonds: C4=C6, C7=O8
Aromatic bonds: C10:C11, C10:C15, C11:C12, C12:C13, C13:C14, C14:C15

C1: at (-0.1871, -0.2725, 0.2261)
N2: at (-0.0922, -0.1880, 0.1554)
C3: at (-0.1036, -0.1921, 0.0111)
C4: at (-0.0335, -0.0830, 0.2187)
O5: at (0.0169, -0.1113, 0.3420)
C6: at (-0.0135, 0.0428, 0.1709)
C7: at (-0.0948, 0.1067, 0.0691)
O8: at (-0.2049, 0.0669, 0.0328)
C9: at (-0.0336, 0.2296, 0.0032)
C10: at (0.0573, 0.1834, -0.1079)
C11: at (0.0023, 0.1316, -0.2254)
C12: at (0.0845, 0.0833, -0.3265)
C13: at (0.2228, 0.0857, -0.3114)
C14: at (0.2783, 0.1368, -0.1946)
C15: at (0.1958, 0.1851, -0.0935)
H16: at (-0.2891, -0.2462, 0.1972)
H17: at (-0.1697, -0.3772, 0.2011)
H18: at (-0.1774, -0.2592, 0.3333)
H19: at (-0.1972, -0.1485, -0.0239)
H20: at (-0.0973, -0.2964, -0.0198)
H21: at (-0.0212, -0.1366, -0.0331)
H22: at (0.0389, -0.2049, 0.3444)
H23: at (0.0633, 0.1013, 0.2193)
H24: at (0.0229, 0.2878, 0.0759)
H25: at (-0.1150, 0.2902, -0.0361)
H26: at (-0.1053, 0.1289, -0.2365)
H27: at (0.0406, 0.0440, -0.4171)
H28: at (0.2867, 0.0484, -0.3902)
H29: at (0.3856, 0.1393, -0.1822)
H30: at (0.2394, 0.2246, -0.0027)

## C=C/C=C(/C(N)=O)C(=O)Br

Double bonds: C1=C2, C3=C4, C5=O7, C8=O9

C1: at (0.2650, 0.1299, 0.1113)
C2: at (0.1347, 0.1229, 0.0802)
C3: at (0.0816, 0.0066, 0.0127)
C4: at (-0.0450, -0.0190, -0.0258)
C5: at (-0.0708, -0.1559, -0.0847)
N6: at (-0.2003, -0.1937, -0.0961)
O7: at (0.0219, -0.2253, -0.1218)
C8: at (-0.1591, 0.0732, -0.0079)
O9: at (-0.2662, 0.0450, 0.0360)
Br10: at (-0.1310, 0.2541, -0.0763)
H11: at (0.3326, 0.0494, 0.0859)
H12: at (0.3061, 0.2158, 0.1621)
H13: at (0.0687, 0.2041, 0.1065)
H14: at (0.1511, -0.0746, -0.0065)
H15: at (-0.2166, -0.2875, -0.1280)
H16: at (-0.2730, -0.1447, -0.0473)

## OOC[C@@H]1CO1

O1: at (0.1449, 0.0952, 0.1395)
O2: at (0.0493, -0.0127, 0.1548)
C3: at (-0.0694, 0.0281, 0.0904)
C4: at (-0.0612, 0.0103, -0.0590)
C5: at (0.0203, -0.0959, -0.1174)
O6: at (0.0660, 0.0407, -0.1182)
H7: at (0.1646, 0.0870, 0.0447)
H8: at (-0.1478, -0.0362, 0.1305)
H9: at (-0.0914, 0.1317, 0.1165)
H10: at (-0.1459, 0.0475, -0.1155)
H11: at (-0.0049, -0.1348, -0.2150)
H12: at (0.0757, -0.1608, -0.0511)

## Nc1ccc([C@@H]2C(=O)NC(=O)[C@@H]2S)cc1

Double bonds: C7=O8, C10=O11
Aromatic bonds: C2:C3, C2:C15, C3:C4, C4:C5, C5:C14, C14:C15

N1: at (-0.3492, -0.1074, -0.2342)
C2: at (-0.2410, -0.0552, -0.1635)
C3: at (-0.1106, -0.0950, -0.1932)
C4: at (-0.0033, -0.0473, -0.1194)
C5: at (-0.0231, 0.0412, -0.0136)
C6: at (0.0902, 0.0905, 0.0718)
C7: at (0.2243, 0.1050, 0.0004)
O8: at (0.2450, 0.1431, -0.1116)
N9: at (0.3227, 0.0712, 0.0921)
C10: at (0.2754, 0.0199, 0.2111)
O11: at (0.3429, -0.0115, 0.3058)
C12: at (0.1246, 0.0077, 0.1976)
S13: at (0.0849, -0.1683, 0.1734)
C14: at (-0.1535, 0.0810, 0.0156)
C15: at (-0.2613, 0.0336, -0.0576)
H16: at (-0.4311, -0.0489, -0.2342)
H17: at (-0.3267, -0.1393, -0.3270)
H18: at (-0.0931, -0.1637, -0.2750)
H19: at (0.0966, -0.0789, -0.1456)
H20: at (0.0661, 0.1916, 0.1059)
H21: at (0.4210, 0.0792, 0.0714)
H22: at (0.0753, 0.0442, 0.2872)
H23: at (0.1572, -0.2083, 0.2788)
H24: at (-0.1714, 0.1503, 0.0968)
H25: at (-0.3617, 0.0655, -0.0329)

## COC(=O)[SiH2]CO

Double bond: C3=O4

C1: at (0.1111, -0.2086, 0.1647)
O2: at (0.0017, -0.1195, 0.1372)
C3: at (0.0179, -0.0413, 0.0297)
O4: at (0.1179, -0.0449, -0.0394)
Si5: at (-0.1288, 0.0763, -0.0073)
C6: at (-0.0593, 0.1934, -0.1364)
O7: at (-0.0038, 0.1191, -0.2448)
H8: at (0.2022, -0.1518, 0.1814)
H9: at (0.0825, -0.2629, 0.2540)
H10: at (0.1261, -0.2764, 0.0811)
H11: at (-0.2388, -0.0059, -0.0606)
H12: at (-0.1697, 0.1428, 0.1178)
H13: at (0.0147, 0.2609, -0.0920)
H14: at (-0.1381, 0.2563, -0.1780)
H15: at (0.0643, 0.0622, -0.2073)